Computed reaction thermochemistry (gas phase, 298.15 K, ±0.04 eV):

reaction	type	reaction enthalpy (eV)	Gibbs energy of reaction (eV)
CNc1ncnnc1Cl + Cl → CNc1cnncn1 + ClCl	reverse of the chlorination of the aromatic ring	1.348	1.318
CNc1cnnc([N+](=O)[O-])n1 + O → CNc1cnncn1 + O[N+](=O)[O-]	reverse of the nitration of the aromatic ring with nitric acid	1.025	0.974
ClCNc1cnncn1 + Cl → CNc1cnncn1 + ClCl	reverse of the chlorination of a saturated carbon	1.277	1.231
CNc1cnnc(Cl)n1 + Cl → CNc1cnncn1 + ClCl	reverse of the chlorination of the aromatic ring	1.281	1.263
CNc1ncnnc1[N+](=O)[O-] + O → CNc1cnncn1 + O[N+](=O)[O-]	reverse of the nitration of the aromatic ring with nitric acid	1.186	1.102
CN=C(CC(N)=O)c1ccccc1C(N)=O + O → NC(=O)CC(=O)c1ccccc1C(N)=O + CN	reverse of the imine formation with methylamine	0.132	0.061
NC(=O)CC(=O)c1ccc(Cl)cc1C(N)=O + Cl → NC(=O)CC(=O)c1ccccc1C(N)=O + ClCl	reverse of the chlorination of the aromatic ring	1.191	1.166
NC(=O)CC(=O)c1c(C(N)=O)cccc1[N+](=O)[O-] + O → NC(=O)CC(=O)c1ccccc1C(N)=O + O[N+](=O)[O-]	reverse of the nitration of the aromatic ring with nitric acid	1.173	1.068
N + NC(=O)c1ccccc1C(=O)CC(=O)O → NC(=O)CC(=O)c1ccccc1C(N)=O + O	reverse of the hydrolysis of the C(=O)-N bond	-0.213	-0.207
CCC(N)=O + NC(=O)c1ccccc1C=O → NC(=O)CC(=O)c1ccccc1C(N)=O + C	reverse of the exchange of groups with methane	-0.461	-0.300
NC(=O)CC(=O)c1ccc([N+](=O)[O-])cc1C(N)=O + O → NC(=O)CC(=O)c1ccccc1C(N)=O + O[N+](=O)[O-]	reverse of the nitration of the aromatic ring with nitric acid	1.138	1.096
COC(O)(CC(N)=O)c1ccccc1C(N)=O → NC(=O)CC(=O)c1ccccc1C(N)=O + CO	reverse of the addition of methanol to the carbonyl group	0.453	-0.121
NC(=O)CC(O)(O)c1ccccc1C(N)=O → NC(=O)CC(=O)c1ccccc1C(N)=O + O	reverse of the hydration of the carbonyl group	0.319	-0.214
ONC(Cl)c1nn[nH]n1 + Cl → ONCc1nn[nH]n1 + ClCl	reverse of the chlorination of a saturated carbon	1.264	1.222